Conformers (calculated, gas phase, atoms numbered as in the SMILES, hydrogens last, ±0.4 kJ/mol)

C=C/C(F)=C(\C)[C@H]1OCCS1:

conformer	shape	energy above the lowest (kJ/mol)
1	C1-C2-C3-F4 -1°; C3-C5-C7-O8 138°	0.0
2	C1-C2-C3-F4 0°; C3-C5-C7-O8 138°	6.6
3	C1-C2-C3-F4 -145°; C3-C5-C7-O8 138°	11.7
4	C1-C2-C3-F4 0°; C3-C5-C7-O8 -6°	18.5
5	C1-C2-C3-F4 -141°; C3-C5-C7-O8 137°	19.3

C=C[C@H](CCO)S/C=C\[C@H]1CO1:

conformer	shape	energy above the lowest (kJ/mol)
1	C1-C2-C3-C4 -126°; C2-C3-C4-C5 63°; C3-C4-C5-O6 177°; C4-C5-O6-H21 178°; C2-C3-S7-C8 -63°	0.0
2	C1-C2-C3-C4 -117°; C2-C3-C4-C5 178°; C3-C4-C5-O6 -59°; C4-C5-O6-H21 -176°; C2-C3-S7-C8 -149°	1.8
3	C1-C2-C3-C4 -125°; C2-C3-C4-C5 65°; C3-C4-C5-O6 -74°; C4-C5-O6-H21 65°; C2-C3-S7-C8 -63°	2.1
4	C1-C2-C3-C4 -121°; C2-C3-C4-C5 68°; C3-C4-C5-O6 61°; C4-C5-O6-H21 68°; C2-C3-S7-C8 -63°	2.2
5	C1-C2-C3-C4 -124°; C2-C3-C4-C5 170°; C3-C4-C5-O6 79°; C4-C5-O6-H21 -61°; C2-C3-S7-C8 -68°	3.4

C=C[C@H](CCO)S/C=C\[C@@H]1CO1:

conformer	shape	energy above the lowest (kJ/mol)
1	C1-C2-C3-C4 -125°; C2-C3-C4-C5 63°; C3-C4-C5-O6 61°; C4-C5-O6-H21 -177°; C2-C3-S7-C8 -65°	0.0
2	C1-C2-C3-C4 -124°; C2-C3-C4-C5 66°; C3-C4-C5-O6 60°; C4-C5-O6-H21 68°; C2-C3-S7-C8 -65°	1.0
3	C1-C2-C3-C4 -125°; C2-C3-C4-C5 170°; C3-C4-C5-O6 79°; C4-C5-O6-H21 -62°; C2-C3-S7-C8 -68°	2.0
4	C1-C2-C3-C4 -127°; C2-C3-C4-C5 64°; C3-C4-C5-O6 176°; C4-C5-O6-H21 65°; C2-C3-S7-C8 -63°	4.9
5	C1-C2-C3-C4 -126°; C2-C3-C4-C5 172°; C3-C4-C5-O6 -174°; C4-C5-O6-H21 -70°; C2-C3-S7-C8 -63°	5.9

C1CCC[C@H]2OCC[C@H]2CC1:

conformer	shape	energy above the lowest (kJ/mol)
1	differs in other angles	0.0
2	differs in other angles	7.6
3	differs in other angles	11.0
4	differs in other angles	15.0
5	differs in other angles	18.5